Proton affinities (computed, gas phase, 298.15 K, ±0.5 kcal/mol)

**C#Cc1nc2ccc(CO)cc2[nH]1**

| ion formed | atom | proton affinity (kcal/mol) |
| --- | --- | --- |
| C#Cc1[nH]c2cc(CO)ccc2[nH+]1 | N | 230.5 |
| C#Cc1nc2ccc(C[OH2+])cc2[nH]1 | O | 194.0 |

**C#Cc1nc2ccc(Cl)cc2[nH]1**

| ion formed | atom | proton affinity (kcal/mol) |
| --- | --- | --- |
| C#Cc1[nH]c2cc(Cl)ccc2[nH+]1 | N | 224.2 |

**C#Cc1nc2ccc(N)cc2[nH]1**

| ion formed | atom | proton affinity (kcal/mol) |
| --- | --- | --- |
| C#Cc1[nH]c2cc(N)ccc2[nH+]1 | N | 232.5 |
| C#Cc1nc2ccc([NH3+])cc2[nH]1 | N | 211.9 |

**C#Cc1nc2ccc(O)cc2[nH]1**

| ion formed | atom | proton affinity (kcal/mol) |
| --- | --- | --- |
| C#Cc1[nH]c2cc(O)ccc2[nH+]1 | N | 228.7 |
| C#Cc1nc2ccc([OH2+])cc2[nH]1 | O | 180.0 |